Computed electron affinities of radicals (isolated molecules, 298.15 K, machine-learned potential, ±0.5 kcal/mol)

{"radical": "CCC1CCC(C[NH])CC1CO", "anion": "CCC1CCC(C[NH-])CC1CO", "electron_affinity_kcal_per_mol": 26.8}
{"radical": "CCC1CCC(CN)CC1C[O]", "anion": "CCC1CCC(CN)CC1C[O-]", "electron_affinity_kcal_per_mol": 48.3}
{"radical": "CSC1CN(C[O])CCO1", "anion": "CSC1CN(C[O-])CCO1", "electron_affinity_kcal_per_mol": 55.2}